# Calculated bond dissociation enthalpy by substituent (gas phase, 298.15 K, ±2 kJ/mol)

| substituent | molecule | product | bond dissociation enthalpy (kJ/mol) |
| --- | --- | --- | --- |
| vinyl | C=Cc1ccc2ccc(CO)cc2n1 | C=Cc1[c]cc2ccc(CO)cc2n1 + [H] | 469.1 |
| ethyl | CCc1ccc2ccc(CO)cc2n1 | CCc1[c]cc2ccc(CO)cc2n1 + [H] | 471.8 |
| hydroxymethyl | OCc1ccc2ccc(CO)nc2c1 | OCc1ccc2c[c]c(CO)nc2c1 + [H] | 474.9 |
| methylthio | CSc1ccc2ccc(CO)cc2n1 | CSc1[c]cc2ccc(CO)cc2n1 + [H] | 475.5 |
| mercapto | OCc1ccc2ccc(S)nc2c1 | OCc1ccc2c[c]c(S)nc2c1 + [H] | 475.6 |
| ethynyl | C#Cc1ccc2ccc(CO)cc2n1 | C#Cc1[c]cc2ccc(CO)cc2n1 + [H] | 477.2 |
| acetoxy | CC(=O)Oc1ccc2ccc(CO)cc2n1 | CC(=O)Oc1[c]cc2ccc(CO)cc2n1 + [H] | 478.0 |
| bromo | OCc1ccc2ccc(Br)nc2c1 | OCc1ccc2c[c]c(Br)nc2c1 + [H] | 479.2 |
| cyano | N#Cc1ccc2ccc(CO)cc2n1 | N#Cc1[c]cc2ccc(CO)cc2n1 + [H] | 480.4 |
| hydroxy | OCc1ccc2ccc(O)nc2c1 | OCc1ccc2c[c]c(O)nc2c1 + [H] | 480.4 |
| methoxycarbonyl | COC(=O)c1ccc2ccc(CO)cc2n1 | COC(=O)c1[c]cc2ccc(CO)cc2n1 + [H] | 481.3 |
| carboxy | O=C(O)c1ccc2ccc(CO)cc2n1 | O=C(O)c1[c]cc2ccc(CO)cc2n1 + [H] | 485.6 |